## Deprotonation enthalpies of N#Cc1ccc(CP(=O)(O)O)cc1 (calculated, isolated molecules, 298.15 K, machine-learned potential, ±0.6 kcal/mol)

ion formed: atom; deprotonation enthalpy (kcal/mol)
N#Cc1ccc(CP(=O)([O-])O)cc1: O; 320.6